**Reaction thermochemistry, computed (isolated molecules, 298.15 K, ±3 kJ/mol)**

| reaction | ΔH (kJ/mol) |
| --- | --- |
| C[Si](C)(C)C=CC1CC1CF + methane, C → C=C[Si](C)(C)C + CC1CC1CF | 26 |
| C[Si](C)(C)C=CC1CC1CF + bromine, BrBr → C[Si](C)(C)C(Br)C(Br)C1CC1CF | -116 |
| C[Si](C)(C)C=CC1CC1CF + 1,3-butadiene, C=CC=C → C[Si](C)(C)C1CC=CCC1C1CC1CF | -150 |
| C[Si](C)(C)C=CC1CC1CF + water, O → C[Si](C)(C)C(O)CC1CC1CF | -20 |